**Conformers (computed, isolated molecules, atoms numbered as in the SMILES, hydrogens last, from a machine-learned potential, ±0.4 kJ/mol)**

C#CC/C(=N/CF)OC:

| conformer | shape | energy above the lowest (kJ/mol) |
| --- | --- | --- |
| 1 | C2-C3-C4-N5 111°; C4-N5-C6-F7 -177°; C3-C4-O8-C9 -11° | 0.00 |
| 2 | C2-C3-C4-N5 -112°; C4-N5-C6-F7 68°; C3-C4-O8-C9 13° | 8.37 |
| 3 | C2-C3-C4-N5 111°; C4-N5-C6-F7 70°; C3-C4-O8-C9 -10° | 9.71 |
| 4 | C2-C3-C4-N5 3°; C4-N5-C6-F7 -68°; C3-C4-O8-C9 -1° | 18.11 |

C#CC/C(=N\CF)OC:

| conformer | shape | energy above the lowest (kJ/mol) |
| --- | --- | --- |
| 1 | C2-C3-C4-N5 60°; C4-N5-C6-F7 41°; C3-C4-O8-C9 179° | 0.00 |
| 2 | C2-C3-C4-N5 80°; C4-N5-C6-F7 66°; C3-C4-O8-C9 177° | 1.21 |
| 3 | C2-C3-C4-N5 104°; C4-N5-C6-F7 -51°; C3-C4-O8-C9 178° | 5.11 |